# Calculated conformers of NS(=O)(=O)[C@H]1CC[C@@H](F)O[C@@H]1Cl (gas phase, atoms numbered as in the SMILES, hydrogens last, ±0.1 kcal/mol)

| conformer | shape | energy above the lowest (kcal/mol) |
| --- | --- | --- |
| 1 | H13-N1-S2-O3 -21°; N1-S2-C5-C6 159°; S2 on C5 equatorial; F9 on C8 axial; Cl12 on C11 equatorial | 0.00 |
| 2 | H13-N1-S2-O3 22°; N1-S2-C5-C6 -58°; S2 on C5 axial; F9 on C8 equatorial; Cl12 on C11 axial | 0.51 |
| 3 | H13-N1-S2-O3 137°; N1-S2-C5-C6 176°; S2 on C5 axial; F9 on C8 equatorial; Cl12 on C11 axial | 0.53 |
| 4 | H13-N1-S2-O3 9°; N1-S2-C5-C6 -85°; S2 on C5 equatorial; F9 on C8 axial; Cl12 on C11 equatorial | 1.36 |
| 5 | H13-N1-S2-O3 50°; N1-S2-C5-C6 -63° | 1.49 |